**Geometry, computed (isolated molecules, Å, at the energy minimum)**

18
C6H8N2O2
N 0.30 -1.82 -1.17
C -0.18 0.09 1.08
H -1.13 2.00 1.53
H -2.20 0.60 1.77
H 2.00 -0.94 -0.37
H 0.85 -2.65 -1.34
H 0.99 1.35 -0.24
H -0.30 -1.69 -1.98
N 1.52 0.46 3.03
C -1.40 1.01 1.17
H -0.49 -0.96 1.05
C 0.38 0.45 -0.30
C 0.77 0.29 2.17
H 1.56 -0.26 -1.93
C 1.16 -0.66 -1.00
C -0.89 0.81 -1.05
O -1.88 1.11 -0.18
O -1.05 0.82 -2.24
SMILES: N#C[C@H]1COC(=O)[C@@H]1CN

16
C6H7ClN2
C 0.73 0.13 0.79
N 1.24 0.79 -1.88
C 2.22 0.74 -0.99
H -2.72 -1.49 1.43
H 3.22 0.96 -1.34
C 2.01 0.42 0.35
H -1.54 -2.13 0.51
Cl 3.34 0.37 1.44
C -0.31 0.18 -0.13
H -0.78 0.55 -2.20
H -2.35 -0.14 -0.62
N -1.78 -1.33 1.08
C 0.00 0.51 -1.45
H -2.10 0.70 0.90
C -1.73 -0.11 0.28
H 0.54 -0.14 1.82
SMILES: NCc1cncc(Cl)c1

18
C7H9NO
H -0.69 1.96 0.27
O -2.23 -0.02 1.84
C -0.52 -0.97 0.46
H 1.73 -1.94 -0.79
C -1.58 1.37 0.04
C 1.59 0.25 -0.49
H -2.46 1.94 0.34
C 2.00 -1.15 -0.12
H 2.26 1.06 -0.24
H 1.13 -0.14 1.64
H -0.71 -1.85 1.08
C 0.89 -0.47 0.63
C -1.52 0.08 0.87
H 1.05 0.38 -1.42
N -1.61 0.89 -2.53
C -1.60 1.13 -1.40
H 2.94 -1.28 0.39
H -0.69 -1.24 -0.59
SMILES: N#CCC(=O)CC1CC1

14
C4H5N3O2
C 0.87 -1.41 1.99
O -1.05 1.79 -2.50
N 0.58 -0.41 0.98
H 1.59 -2.13 1.61
H 1.29 -0.89 2.85
N 1.31 0.69 0.85
O -2.07 -0.15 -2.03
C 0.78 1.30 -0.21
C -1.15 0.80 -1.82
H -2.58 0.15 -2.80
N -0.38 -0.58 0.09
H 1.15 2.24 -0.57
C -0.27 0.51 -0.68
H -0.06 -1.91 2.24
SMILES: Cn1ncc(C(=O)O)n1